## Calculated conformers (isolated molecules, atoms numbered as in the SMILES, hydrogens last, machine-learned potential, ±0.4 kJ/mol)

### C#C/C=C\C(C)=O

conformer: shape, ΔE (kJ/mol)
1: C3-C4-C5-C6 0°, 0.0
2: C3-C4-C5-C6 -180°, 7.0

### C#CCC(=O)C=C

1: C2-C3-C4-O5 114°; C3-C4-C6-C7 -1°, 0.0
2: C2-C3-C4-O5 129°; C3-C4-C6-C7 -178°, 0.0
3: C2-C3-C4-O5 0°; C3-C4-C6-C7 1°, 3.6
4: C2-C3-C4-O5 0°; C3-C4-C6-C7 -180°, 4.0

### C#CCC(=O)/C=C\C(=O)O

1: C2-C3-C4-O5 -130°; C3-C4-C6-C7 178°; C6-C7-C8-O9 179°; C7-C8-O10-H16 0°; hydrogen bond O10-H···O5 1.64 Å, 0.0
2: C2-C3-C4-O5 128°; C3-C4-C6-C7 178°; C6-C7-C8-O9 -176°; C7-C8-O10-H16 0°; hydrogen bond O10-H···O5 1.65 Å, 0.1
3: C2-C3-C4-O5 -129°; C3-C4-C6-C7 84°; C6-C7-C8-O9 -3°; C7-C8-O10-H16 -180°, 0.4
4: C2-C3-C4-O5 -134°; C3-C4-C6-C7 82°; C6-C7-C8-O9 -1°; C7-C8-O10-H16 -180°, 0.5
5: C2-C3-C4-O5 -160°; C3-C4-C6-C7 72°; C6-C7-C8-O9 4°; C7-C8-O10-H16 -180°, 1.3

### C#CCC(=O)/C=C/C(=O)OC

1: C2-C3-C4-O5 128°; C3-C4-C6-C7 -179°; C6-C7-C8-O9 -2°; C7-C8-O10-C11 180°, 0.0
2: C2-C3-C4-O5 115°; C3-C4-C6-C7 -2°; C6-C7-C8-O9 -1°; C7-C8-O10-C11 -180°, 1.1
3: C2-C3-C4-O5 -130°; C3-C4-C6-C7 179°; C6-C7-C8-O9 -179°; C7-C8-O10-C11 180°, 2.7
4: C2-C3-C4-O5 0°; C3-C4-C6-C7 180°; C6-C7-C8-O9 0°; C7-C8-O10-C11 180°, 3.5
5: C2-C3-C4-O5 -1°; C3-C4-C6-C7 0°; C6-C7-C8-O9 0°; C7-C8-O10-C11 180°, 5.1

### C#CCC(=O)/C=C\C(=O)OC

1: C2-C3-C4-O5 124°; C3-C4-C6-C7 -84°; C6-C7-C8-O9 3°; C7-C8-O10-C11 179°, 0.0
2: C2-C3-C4-O5 -129°; C3-C4-C6-C7 83°; C6-C7-C8-O9 -3°; C7-C8-O10-C11 180°, 0.0
3: C2-C3-C4-O5 -134°; C3-C4-C6-C7 82°; C6-C7-C8-O9 -2°; C7-C8-O10-C11 -180°, 0.1
4: C2-C3-C4-O5 -160°; C3-C4-C6-C7 67°; C6-C7-C8-O9 8°; C7-C8-O10-C11 180°, 0.7
5: C2-C3-C4-O5 158°; C3-C4-C6-C7 -74°; C6-C7-C8-O9 -2°; C7-C8-O10-C11 -180°, 0.9

### C#CCC(=O)/C=C/C(F)F

1: C2-C3-C4-O5 117°; C3-C4-C6-C7 -3°; C6-C7-C8-F9 119°, 0.0
2: C2-C3-C4-O5 -132°; C3-C4-C6-C7 179°; C6-C7-C8-F9 -122°, 0.2
3: C2-C3-C4-O5 0°; C3-C4-C6-C7 0°; C6-C7-C8-F9 121°, 4.1
4: C2-C3-C4-O5 0°; C3-C4-C6-C7 175°; C6-C7-C8-F9 125°, 4.2